# Bond dissociation enthalpy by substituent (calculated, gas phase, 298.15 K, ±2 kJ/mol)

substituent  molecule             product                       bond dissociation enthalpy (kJ/mol)
phenyl       c1ccc(COCC2CC2)cc1   [CH](OCC1CC1)c1ccccc1 + [H]   350.3
methyl       CCOCC1CC1            C[CH]OCC1CC1 + [H]            397.3
acetoxy      CC(=O)OCOCC1CC1      CC(=O)O[CH]OCC1CC1 + [H]      410.5
benzyl       c1ccc(CCOCC2CC2)cc1  [CH](Cc1ccccc1)OCC1CC1 + [H]  399.1
ethyl        CCCOCC1CC1           CC[CH]OCC1CC1 + [H]           398.7